Isomers (calculated, gas phase, 298.15 K):

C15H20N2O4S2 (±0.014 eV)

isomer                                                              ΔH relative to the lowest isomer listed (eV)
CC(=O)[C@@]1(Sc2cnon2)C[C@@H](C[C@H](C(=O)O)[C@H]2CS2)[C@H](C)C1    0.000
CC(=O)[C@@]1(Sc2cnon2)C[C@H](C[C@@H](C(=O)O)[C@@H]2CS2)[C@@H](C)C1  0.012
CC(=O)[C@@]1(Sc2cnon2)C[C@@H](C[C@H](C(=O)O)[C@@H]2CS2)[C@@H](C)C1  0.068
CC(=O)[C@@]1(Sc2cnon2)C[C@@H](C[C@@H](C(=O)O)[C@H]2CS2)[C@@H](C)C1  0.095

C12H13F3 (±0.011 eV)

isomer                    ΔH relative to the lowest isomer listed (eV)
FC(F)(F)C/C=C/CCc1ccccc1  0.000
FC(F)(F)C/C=C\CCc1ccccc1  0.010

C10H19F3N4O3 (±0.04 eV)

isomer                                                   ΔH relative to the lowest isomer listed (eV)
CC(=O)N[C@@H]1C[C@@](C)(N)C[C@@H](NN)[C@H](OC(F)(F)F)O1  0.000
NC(=O)[C@@H]1CCCNN([C@@H](CCO)NOC(F)(F)F)C1              1.773

C14H17NO (±0.011 eV)

isomer                                    ΔH relative to the lowest isomer listed (eV)
Nc1ccc([C@@H]2C=CCC[C@H]2[C@H]2CO2)cc1    0.000
Nc1ccc([C@@H]2C=CCC[C@@H]2[C@H]2CO2)cc1   0.035
Nc1ccc([C@@H]2C=CCC[C@@H]2[C@@H]2CO2)cc1  0.061
Nc1ccc([C@@H]2C=CCC[C@H]2[C@@H]2CO2)cc1   0.066

C3H7BFNO2 (±0.008 eV)

isomer           ΔH relative to the lowest isomer listed (eV)
C/N=C(\F)CB(O)O  0.000
C/N=C(/F)CB(O)O  0.320

C13H13F3 (±0.011 eV)

isomer                                  ΔH relative to the lowest isomer listed (eV)
FC(F)(F)c1ccc([C@@H]2C[C@H]2C2CC2)cc1   0.000
FC(F)(F)c1ccc([C@@H]2C[C@@H]2C2CC2)cc1  0.001

C9H9NO3 (±0.02 eV)

isomer                         ΔH relative to the lowest isomer listed (eV)
COC(=O)c1ccnc(C(C)=O)c1        0.000
COC(=O)c1ncccc1[C@@H]1CO1      1.469
CCC(=O)c1cccc([N+](=O)[O-])c1  2.696
C=COCc1ccc([N+](=O)[O-])cc1    3.792

C7H8F3NO (±0.02 eV)

isomer                       ΔH relative to the lowest isomer listed (eV)
C=CN1C[C@@H](C(F)(F)F)CC1=O  0.000
OCCc1ccc(C(F)(F)F)[nH]1      0.288
CN(C)c1ccc(C(F)(F)F)o1       1.172
C=C/C=C(\C(=O)CN)C(F)(F)F    1.384
CN(C)c1cocc1C(F)(F)F         1.392
C=C/C=C(\CN)C(=O)C(F)(F)F    1.546